## Computed enthalpies of homolysis (gas phase, 298.15 K, some bonds left out, ±0.5 kcal/mol)

### COCc1ccc([SiH3])cc1

bond: radicals formed | enthalpy of homolysis (kcal/mol)
C-O: [CH3] + [O]Cc1ccc([SiH3])cc1 | 83.8
C-O: C[O] + [CH2]c1ccc([SiH3])cc1 | 72.5
C-C: [CH2]OC + [SiH3]c1cc[c]cc1 | 98.9
C-Si: COCc1cc[c]cc1 + [SiH3] | 98.0
C-H: [CH2]OCc1ccc([SiH3])cc1 + [H] | 96.6
C-H: CO[CH]c1ccc([SiH3])cc1 + [H] | 82.6
C-H: COCc1[c]cc([SiH3])cc1 + [H] | 112.4
C-H: COCc1c[c]c([SiH3])cc1 + [H] | 111.1
Si-H: COCc1ccc([SiH2])cc1 + [H] | 90.1

### COOc1ccc(Br)cc1

C-O: [CH3] + [O]Oc1ccc(Br)cc1 | 68.4
O-O: C[O] + [O]c1ccc(Br)cc1 | 16.9
C-O: CO[O] + Brc1cc[c]cc1 | 82.9
C-Br: COOc1cc[c]cc1 + [Br] | 82.7
C-H: COOc1[c]cc(Br)cc1 + [H] | 114.4
C-H: COOc1c[c]c(Br)cc1 + [H] | 113.9

### COOc1ccc(C(=O)OC)cc1

C-O: [CH3] + COC(=O)c1ccc(O[O])cc1 | 69.0
O-O: C[O] + COC(=O)c1ccc([O])cc1 | 18.8
C-O: CO[O] + COC(=O)c1cc[c]cc1 | 83.6
C-C: COOc1cc[c]cc1 + CO[C]=O | 109.6
C-O: COOc1ccc([C]=O)cc1 + C[O] | 100.3
C-O: COOc1ccc(C([O])=O)cc1 + [CH3] | 87.4
C-H: COOc1[c]cc(C(=O)OC)cc1 + [H] | 114.5
C-H: COOc1c[c]c(C(=O)OC)cc1 + [H] | 113.6
C-H: [CH2]OC(=O)c1ccc(OOC)cc1 + [H] | 99.1

### COOc1ccc(C(C)C)cc1

C-O: [CH3] + CC(C)c1ccc(O[O])cc1 | 67.4
O-O: C[O] + CC(C)c1ccc([O])cc1 | 16.1
C-O: CO[O] + CC(C)c1cc[c]cc1 | 82.6
C-C: COOc1cc[c]cc1 + C[CH]C | 101.3
C-C: C[CH]c1ccc(OOC)cc1 + [CH3] | 76.2
C-H: COOc1[c]cc(C(C)C)cc1 + [H] | 114.0
C-H: COOc1c[c]c(C(C)C)cc1 + [H] | 111.9
C-H: COOc1ccc([C](C)C)cc1 + [H] | 86.8
C-H: [CH2]C(C)c1ccc(OOC)cc1 + [H] | 101.5

### COOc1ccc(O)cc1

C-O: [CH3] + [O]Oc1ccc(O)cc1 | 66.9
O-O: C[O] + [O]c1ccc(O)cc1 | 13.4
C-O: CO[O] + Oc1cc[c]cc1 | 82.2
C-O: COOc1cc[c]cc1 + [OH] | 110.9
C-H: COOc1[c]cc(O)cc1 + [H] | 114.4
C-H: COOc1c[c]c(O)cc1 + [H] | 113.2
O-H: COOc1ccc([O])cc1 + [H] | 83.5

### COP(=O)(OC)Oc1ccc(O)cc1

C-O: [CH3] + COP([O])(=O)Oc1ccc(O)cc1 | 90.9
O-P: C[O] + CO[P](=O)Oc1ccc(O)cc1 | 112.3
O-P: CO[P](=O)OC + [O]c1ccc(O)cc1 | 88.0
C-O: COP([O])(=O)OC + Oc1cc[c]cc1 | 105.6
C-O: COP(=O)(OC)Oc1cc[c]cc1 + [OH] | 111.4
C-H: [CH2]OP(=O)(OC)Oc1ccc(O)cc1 + [H] | 100.1
C-H: COP(=O)(OC)Oc1[c]cc(O)cc1 + [H] | 115.0
C-H: COP(=O)(OC)Oc1c[c]c(O)cc1 + [H] | 113.6
O-H: COP(=O)(OC)Oc1ccc([O])cc1 + [H] | 86.0